# Bond dissociation enthalpies (computed, isolated molecules, 298.15 K, from a machine-learned potential, ±0.5 kcal/mol)

## CC(C)CCS(C)(=O)=O

| bond | radicals formed | bond dissociation enthalpy (kcal/mol) |
| --- | --- | --- |
| C-C | [CH3] + C[CH]CCS(C)(=O)=O | 88.6 |
| C-C | C[CH]C + [CH2]CS(C)(=O)=O | 86.9 |
| C-C | [CH2]C(C)C + [CH2]S(C)(=O)=O | 92.7 |
| C-S | [CH2]CC(C)C + C[S](=O)=O | 72.4 |
| C-S | CC(C)CC[S](=O)=O + [CH3] | 71.3 |
| C-H | [CH2]C(C)CCS(C)(=O)=O + [H] | 101.9 |
| C-H | C[C](C)CCS(C)(=O)=O + [H] | 96.6 |
| C-H | CC(C)[CH]CS(C)(=O)=O + [H] | 97.9 |
| C-H | CC(C)C[CH]S(C)(=O)=O + [H] | 99.6 |
| C-H | [CH2]S(=O)(=O)CCC(C)C + [H] | 104.7 |

## O=[N+]([O-])NC=CBr

| bond | radicals formed | bond dissociation enthalpy (kcal/mol) |
| --- | --- | --- |
| C-N | [NH][N+](=O)[O-] + [CH]=CBr | 102.6 |
| C-Br | [CH]=CN[N+](=O)[O-] + [Br] | 82.6 |
| N-H | O=[N+]([O-])[N]C=CBr + [H] | 88.7 |
| C-H | O=[N+]([O-])N[C]=CBr + [H] | 110.4 |
| C-H | O=[N+]([O-])NC=[C]Br + [H] | 112.6 |
| N-N | O=[N+][O-] + [NH]C=CBr | 33.7 |